Conformers, computed (gas phase, atoms numbered as in the SMILES, hydrogens last, machine-learned potential, ±0.4 kJ/mol):

CC(=O)[C@]1(NO)OCC[C@@H]2CCC[C@]21B(O)O:

conformer,shape,ΔE (kJ/mol)
1,C1-C2-C4-N5 111°; C2-C4-N5-O6 -46°; C4-N5-O6-H22 -116°; C13-C14-B15-O16 165°; C14-B15-O16-H34 1°; C2 on C4 equatorial; N5 on C4 axial; C11 on C10 equatorial; C13 on C14 equatorial; B15 on C14 axial; hydrogen bond O16-H···O7 1.90 Å,0.0
2,C1-C2-C4-N5 -56°; C2-C4-N5-O6 -34°; C4-N5-O6-H22 -103°; C13-C14-B15-O16 -19°; C14-B15-O16-H34 180°; C2 on C4 equatorial; N5 on C4 axial; C11 on C10 equatorial; C13 on C14 equatorial; B15 on C14 axial; hydrogen bond O17-H···O7 1.97 Å,11.7
3,C1-C2-C4-N5 -42°; C2-C4-N5-O6 -45°; C4-N5-O6-H22 -98°; C13-C14-B15-O16 -130°; C14-B15-O16-H34 -179°; C2 on C4 equatorial; N5 on C4 axial; C11 on C10 equatorial; C13 on C14 equatorial; B15 on C14 axial,41.3
4,C1-C2-C4-N5 101°; C2-C4-N5-O6 -56°; C4-N5-O6-H22 127°; C13-C14-B15-O16 -175°; C14-B15-O16-H34 -178°,41.7
5,C1-C2-C4-N5 -42°; C2-C4-N5-O6 -61°; C4-N5-O6-H22 128°; C13-C14-B15-O16 -137°; C14-B15-O16-H34 -178°; C2 on C4 equatorial; N5 on C4 axial; C11 on C10 equatorial; C13 on C14 equatorial; B15 on C14 axial,48.9

CC(=O)[C@]1(NO)OCC[C@@H]2CCC[C@@]21B(O)O:

conformer,shape,ΔE (kJ/mol)
1,C1-C2-C4-N5 72°; C2-C4-N5-O6 54°; C4-N5-O6-H22 117°; C13-C14-B15-O16 131°; C14-B15-O16-H34 -176°; C2 on C4 equatorial; N5 on C4 axial; C11 on C10 equatorial; C13 on C14 axial; B15 on C14 equatorial; hydrogen bond O17-H···O3 1.92 Å,0.0
2,C1-C2-C4-N5 109°; C2-C4-N5-O6 -45°; C4-N5-O6-H22 -108°; C13-C14-B15-O16 174°; C14-B15-O16-H34 -179°; hydrogen bond N5-H···O16 2.05 Å,14.8
3,C1-C2-C4-N5 118°; C2-C4-N5-O6 164°; C4-N5-O6-H22 135°; C13-C14-B15-O16 170°; C14-B15-O16-H34 4°; C2 on C4 equatorial; N5 on C4 axial; C11 on C10 equatorial; C13 on C14 axial; B15 on C14 equatorial; hydrogen bond O16-H···O6 1.86 Å,18.8
4,C1-C2-C4-N5 129°; C2-C4-N5-O6 -43°; C4-N5-O6-H22 71°; C13-C14-B15-O16 168°; C14-B15-O16-H34 -180°; C2 on C4 equatorial; N5 on C4 axial; C11 on C10 equatorial; C13 on C14 axial; B15 on C14 equatorial; hydrogen bond N5-H···O16 2.04 Å,21.2
5,C1-C2-C4-N5 46°; C2-C4-N5-O6 77°; C4-N5-O6-H22 -133°; C13-C14-B15-O16 15°; C14-B15-O16-H34 -8°; C2 on C4 axial; N5 on C4 equatorial; C11 on C10 axial; C13 on C14 equatorial; B15 on C14 axial; hydrogen bond N5-H···O17 2.30 Å; hydrogen bond O17-H···O7 2.03 Å,47.7

CC(=O)[C@]1(NS(=O)(=O)[C@H]2CCCC[C@H]2[Si](C)(C)C)CCCC[C@H]1F:

conformer,shape,ΔE (kJ/mol)
1,C1-C2-C4-N5 -49°; C2-C4-N5-S6 -58°; C4-N5-S6-O7 33°; N5-S6-C9-C10 -177°; C13-C14-Si15-C16 87°; C2 on C4 axial; N5 on C4 equatorial; F24 on C23 axial; S6 on C9 equatorial; Si15 on C14 axial,0.0
2,C1-C2-C4-N5 42°; C2-C4-N5-S6 43°; C4-N5-S6-O7 -11°; N5-S6-C9-C10 64°; C13-C14-Si15-C16 -150°; C2 on C4 equatorial; N5 on C4 axial; F24 on C23 equatorial; S6 on C9 equatorial; Si15 on C14 axial,4.7
3,C1-C2-C4-N5 -120°; C2-C4-N5-S6 62°; C4-N5-S6-O7 -141°; N5-S6-C9-C10 64°; C13-C14-Si15-C16 86°; C2 on C4 axial; N5 on C4 equatorial; F24 on C23 axial; S6 on C9 equatorial; Si15 on C14 axial,8.5
4,C1-C2-C4-N5 -80°; C2-C4-N5-S6 93°; C4-N5-S6-O7 -147°; N5-S6-C9-C10 62°; C13-C14-Si15-C16 87°; C2 on C4 axial; N5 on C4 equatorial; F24 on C23 axial; S6 on C9 equatorial; Si15 on C14 axial,8.7
5,C1-C2-C4-N5 -66°; C2-C4-N5-S6 -38°; C4-N5-S6-O7 47°; N5-S6-C9-C10 84°; C13-C14-Si15-C16 -152°; C2 on C4 axial; N5 on C4 equatorial; F24 on C23 axial; S6 on C9 equatorial; Si15 on C14 axial,16.2

CC(=O)[C@]1(NS(=O)(=O)[C@H]2CCCC[C@H]2[Si](C)(C)C)CCCC[C@@H]1F:

conformer,shape,ΔE (kJ/mol)
1,C1-C2-C4-N5 -31°; C2-C4-N5-S6 164°; C4-N5-S6-O7 19°; N5-S6-C9-C10 113°; C13-C14-Si15-C16 156°; C2 on C4 axial; N5 on C4 equatorial; F24 on C23 equatorial; S6 on C9 axial; Si15 on C14 equatorial,0.0
2,C1-C2-C4-N5 -133°; C2-C4-N5-S6 67°; C4-N5-S6-O7 108°; N5-S6-C9-C10 59°; C13-C14-Si15-C16 45°,4.1
3,C1-C2-C4-N5 146°; C2-C4-N5-S6 -74°; C4-N5-S6-O7 35°; N5-S6-C9-C10 64°; C13-C14-Si15-C16 -148°,6.3
4,C1-C2-C4-N5 140°; C2-C4-N5-S6 -61°; C4-N5-S6-O7 4°; N5-S6-C9-C10 159°; C13-C14-Si15-C16 -56°,7.4
5,C1-C2-C4-N5 -62°; C2-C4-N5-S6 159°; C4-N5-S6-O7 -43°; N5-S6-C9-C10 51°; C13-C14-Si15-C16 175°,10.7